Computed reaction enthalpies from bond strengths (isolated molecules, 298.15 K, bond dissociation enthalpies in kcal/mol, machine-learned potential, ±0.6 kcal/mol)

Cc1ccccc1 (toluene) + BrBr (bromine) → Br (hydrogen bromide) + Cc1cccc(Br)c1: ΔH -11.0 kcal/mol
  broken: H-C in Cc1ccccc1 (toluene) 112.4, Br-Br in BrBr (bromine) 46.0
  formed: H-Br in Br (hydrogen bromide) 87.2, C-Br in Cc1cccc(Br)c1 82.2

C#Cc1cccnc1CCO + ClCl (chlorine) → C#CCl (chloroacetylene) + OCCc1ncccc1Cl: ΔH -8.2 kcal/mol
  broken: C-C in C#Cc1cccnc1CCO 140.1, Cl-Cl in ClCl (chlorine) 57.8
  formed: C-Cl in C#CCl (chloroacetylene) 109.6, C-Cl in OCCc1ncccc1Cl 96.5

C=Cc1ccc(OC(C)=O)[nH]1 + ClCl (chlorine) → C=Cc1ccc(OC(=O)CCl)[nH]1 + Cl (hydrogen chloride): ΔH -22.3 kcal/mol
  broken: C-H in C=Cc1ccc(OC(C)=O)[nH]1 97.7, Cl-Cl in ClCl (chlorine) 57.8
  formed: C-Cl in C=Cc1ccc(OC(=O)CCl)[nH]1 74.8, H-Cl in Cl (hydrogen chloride) 103.0